## Computed isomers (isolated molecules, 298.15 K)

### C8H12O (±0.008 eV)

isomer	relative enthalpy (eV)
C1=C[C@H]([C@@H]2CO2)CCC1	0.000
C1=C[C@H]([C@H]2CO2)CCC1	0.000

### C9H7FO2 (±0.02 eV)

isomer	relative enthalpy (eV)
COc1ccc2cc(F)oc2c1	0.165
COc1cc2ccc(F)cc2o1	0.000

### C10H17BN2O5 (±0.012 eV)

isomer	relative enthalpy (eV)
O=C(O)[C@]1(N[C@@]2(B(O)O)C[C@H]3CCC[C@H]3N2)CO1	0.071
O=C(O)[C@]1(N[C@]2(B(O)O)C[C@H]3CCC[C@H]3N2)CO1	0.000

### C10H8N8O3 (±0.013 eV)

isomer	relative enthalpy (eV)
N#CNCc1c(C(=O)Oc2ncncn2)ncn1/C=N/O	0.010
N#CNCc1c(C(=O)Oc2ncncn2)ncn1/C=N\O	0.000

### C9H16O (±0.009 eV)

isomer	relative enthalpy (eV)
CC[C@H]1CCC[C@H]1C(C)=O	0.067
CC[C@H]1CCC[C@@H]1C(C)=O	0.000

### C9H11NO (±0.02 eV)

isomer	relative enthalpy (eV)
C#C[C@H](CN)Cc1ccco1	0.209
O=NCCCc1ccccc1	0.000